Computed conformers (isolated molecules, atoms numbered as in the SMILES, hydrogens last, ±0.1 kcal/mol)

C[C@H]1C[C@](C)(S)C[C@H]1C(=O)O[C@H]1CCSCN1:

| conformer | shape | ΔE (kcal/mol) |
| --- | --- | --- |
| 1 | C3-C4-S6-H27 -173°; C7-C8-C9-O10 37°; C8-C9-O11-C12 -179°; C9-O11-C12-C13 87°; O11 on C12 axial | 0.00 |
| 2 | C3-C4-S6-H27 63°; C7-C8-C9-O10 -138°; C8-C9-O11-C12 173°; C9-O11-C12-C13 86°; O11 on C12 equatorial | 0.27 |
| 3 | C3-C4-S6-H27 -173°; C7-C8-C9-O10 29°; C8-C9-O11-C12 -175°; C9-O11-C12-C13 -73°; O11 on C12 equatorial; hydrogen bond N17-H···O10 2.19 Å | 0.58 |
| 4 | C3-C4-S6-H27 -58°; C7-C8-C9-O10 11°; C8-C9-O11-C12 -179°; C9-O11-C12-C13 82°; O11 on C12 axial | 1.59 |
| 5 | C3-C4-S6-H27 -175°; C7-C8-C9-O10 170°; C8-C9-O11-C12 -177°; C9-O11-C12-C13 82°; O11 on C12 axial | 1.99 |

C[C@H]1C[C@](C)(S)C[C@H]1C(=O)O[C@@H]1CCSCN1:

| conformer | shape | ΔE (kcal/mol) |
| --- | --- | --- |
| 1 | C3-C4-S6-H27 65°; C7-C8-C9-O10 39°; C8-C9-O11-C12 178°; C9-O11-C12-C13 -163°; O11 on C12 axial | 0.00 |
| 2 | C3-C4-S6-H27 -60°; C7-C8-C9-O10 38°; C8-C9-O11-C12 177°; C9-O11-C12-C13 -164°; O11 on C12 axial | 1.12 |
| 3 | C3-C4-S6-H27 -174°; C7-C8-C9-O10 32°; C8-C9-O11-C12 -176°; C9-O11-C12-C13 -82°; O11 on C12 axial | 1.81 |
| 4 | C3-C4-S6-H27 65°; C7-C8-C9-O10 -139°; C8-C9-O11-C12 -179°; C9-O11-C12-C13 -84°; O11 on C12 axial | 2.10 |
| 5 | C3-C4-S6-H27 -64°; C7-C8-C9-O10 -144°; C8-C9-O11-C12 180°; C9-O11-C12-C13 -86°; O11 on C12 equatorial | 3.62 |

C[C@H]1C[C@](C)(S)C[C@@H]1C(=O)O[C@@H]1CCSCN1:

| conformer | shape | ΔE (kcal/mol) |
| --- | --- | --- |
| 1 | C3-C4-S6-H27 -162°; C7-C8-C9-O10 -150°; C8-C9-O11-C12 -176°; C9-O11-C12-C13 -86°; O11 on C12 equatorial | 0.00 |
| 2 | C3-C4-S6-H27 -79°; C7-C8-C9-O10 138°; C8-C9-O11-C12 -170°; C9-O11-C12-C13 -148°; O11 on C12 equatorial | 0.26 |
| 3 | C3-C4-S6-H27 -175°; C7-C8-C9-O10 -74°; C8-C9-O11-C12 -177°; C9-O11-C12-C13 -85°; O11 on C12 equatorial | 1.00 |
| 4 | C3-C4-S6-H27 -61°; C7-C8-C9-O10 -29°; C8-C9-O11-C12 177°; C9-O11-C12-C13 -83°; O11 on C12 equatorial | 1.34 |
| 5 | C3-C4-S6-H27 68°; C7-C8-C9-O10 -101°; C8-C9-O11-C12 -177°; C9-O11-C12-C13 -86°; O11 on C12 equatorial | 1.68 |

C[C@H]1C[C@H](C)[C@H](C(C)(C)C)CCC[C@@H]1C(F)(F)F:

| conformer | shape | ΔE (kcal/mol) |
| --- | --- | --- |
| 1 | C4-C6-C7-C8 -78°; C13-C14-C15-F16 161° | 0.00 |
| 2 | C4-C6-C7-C8 164°; C13-C14-C15-F16 -69° | 1.66 |
| 3 | C4-C6-C7-C8 67°; C13-C14-C15-F16 -67° | 1.81 |
| 4 | C4-C6-C7-C8 35°; C13-C14-C15-F16 46° | 2.61 |

C[C@H]1C[C@H](C)[C@H](C(F)(F)F)CCC[C@H]1C(C)(C)C:

| conformer | shape | ΔE (kcal/mol) |
| --- | --- | --- |
| 1 | C4-C6-C7-F8 49°; C13-C14-C15-C16 56° | 0.00 |
| 2 | C4-C6-C7-F8 47°; C13-C14-C15-C16 -58° | 0.17 |
| 3 | C4-C6-C7-F8 166°; C13-C14-C15-C16 -40° | 2.81 |
| 4 | C4-C6-C7-F8 -61°; C13-C14-C15-C16 -172° | 3.87 |

C[C@H]1C[C@H](C)[C@H](C(F)(F)F)CCC[C@@H]1C(C)(C)C:

| conformer | shape | ΔE (kcal/mol) |
| --- | --- | --- |
| 1 | C4-C6-C7-F8 -51°; C13-C14-C15-C16 -52° | 0.00 |
| 2 | C4-C6-C7-F8 -81°; C13-C14-C15-C16 152° | 1.13 |
| 3 | C4-C6-C7-F8 -66°; C13-C14-C15-C16 144° | 1.53 |
| 4 | C4-C6-C7-F8 58°; C13-C14-C15-C16 59° | 3.64 |